## Bonds broken and formed (calculated, gas phase, 298.15 K, bond dissociation enthalpies in kJ/mol, ±3 kJ/mol)

[N-]=[N+]=NC(=O)c1ccc(-c2ccccc2)cc1 + hydrogen fluoride, F → (4-fluorophenyl)benzene, Fc1ccc(-c2ccccc2)cc1 + [N-]=[N+]=NC=O: ΔH 83.3 kJ/mol
  broken: C-C in [N-]=[N+]=NC(=O)c1ccc(-c2ccccc2)cc1 440.3, F-H in hydrogen fluoride, F 570.3
  formed: C-F in (4-fluorophenyl)benzene, Fc1ccc(-c2ccccc2)cc1 530.0, C-H in [N-]=[N+]=NC=O 397.3

NC(=O)c1cc2ccc([N+](=O)[O-])cc2o1 + hydrogen chloride, Cl → O=[N+]([O-])c1ccc2cc(Cl)oc2c1 + formamide, NC=O: ΔH 71.8 kJ/mol
  broken: C-C in NC(=O)c1cc2ccc([N+](=O)[O-])cc2o1 456.8, Cl-H in hydrogen chloride, Cl 431.1
  formed: C-Cl in O=[N+]([O-])c1ccc2cc(Cl)oc2c1 423.5, C-H in formamide, NC=O 392.6